## Computed conformers (isolated molecules, atoms numbered as in the SMILES, hydrogens last, ±0.4 kJ/mol)

### Cc1ccc(CC(=O)SCC=O)cc1

conformer,shape,ΔE (kJ/mol)
1,C4-C5-C6-C7 104°; C5-C6-C7-O8 84°; C6-C7-S9-C10 175°; C7-S9-C10-C11 -84°; S9-C10-C11-O12 -127°,0.00
2,C4-C5-C6-C7 71°; C5-C6-C7-O8 -86°; C6-C7-S9-C10 -175°; C7-S9-C10-C11 84°; S9-C10-C11-O12 128°,0.01
3,C4-C5-C6-C7 -74°; C5-C6-C7-O8 85°; C6-C7-S9-C10 174°; C7-S9-C10-C11 -83°; S9-C10-C11-O12 -130°,0.03
4,C4-C5-C6-C7 72°; C5-C6-C7-O8 -80°; C6-C7-S9-C10 -176°; C7-S9-C10-C11 -86°; S9-C10-C11-O12 -126°,0.79
5,C4-C5-C6-C7 110°; C5-C6-C7-O8 81°; C6-C7-S9-C10 177°; C7-S9-C10-C11 72°; S9-C10-C11-O12 12°,4.23

### O=C(O)[C@@H](Oc1nnon1)C(=O)NC(F)F

conformer,shape,ΔE (kJ/mol)
1,O1-C2-O3-H17 -170°; O1-C2-C4-O5 16°; C2-C4-O5-C6 -71°; C4-O5-C6-N7 -18°; C2-C4-C11-O12 52°; hydrogen bond O3-H···O12 1.82 Å,0.00
2,O1-C2-O3-H17 -2°; O1-C2-C4-O5 -19°; C2-C4-O5-C6 -67°; C4-O5-C6-N7 175°; C2-C4-C11-O12 78°,3.16
3,O1-C2-O3-H17 0°; O1-C2-C4-O5 -180°; C2-C4-O5-C6 -165°; C4-O5-C6-N7 17°; C2-C4-C11-O12 -135°; hydrogen bond N13-H···O1 2.04 Å,7.12
4,O1-C2-O3-H17 -2°; O1-C2-C4-O5 -29°; C2-C4-O5-C6 -169°; C4-O5-C6-N7 -178°; C2-C4-C11-O12 91°,11.22
5,O1-C2-O3-H17 -1°; O1-C2-C4-O5 -14°; C2-C4-O5-C6 -70°; C4-O5-C6-N7 177°; C2-C4-C11-O12 -123°,12.53

### O=C(O)Cc1cccnc1C(F)(F)F

conformer,shape,ΔE (kJ/mol)
1,O1-C2-O3-H15 0°; O1-C2-C4-C5 16°; C2-C4-C5-C6 -86°; N9-C10-C11-F12 128°,0.00
2,O1-C2-O3-H15 1°; O1-C2-C4-C5 -80°; C2-C4-C5-C6 56°; N9-C10-C11-F12 -121°,3.98
3,O1-C2-O3-H15 -2°; O1-C2-C4-C5 163°; C2-C4-C5-C6 95°; N9-C10-C11-F12 -10°,4.09
4,O1-C2-O3-H15 1°; O1-C2-C4-C5 -5°; C2-C4-C5-C6 111°; N9-C10-C11-F12 173°,4.82
5,O1-C2-O3-H15 -178°; O1-C2-C4-C5 97°; C2-C4-C5-C6 -68°; N9-C10-C11-F12 3°,14.54

### Cc1ccc(C(=O)/C=C/[C@@H](O)CO)cc1

conformer,shape,ΔE (kJ/mol)
1,C4-C5-C6-O7 -11°; C5-C6-C8-C9 174°; C8-C9-C10-O11 -3°; C9-C10-O11-H24 169°; C9-C10-C12-O13 180°; hydrogen bond O11-H···O13 2.23 Å,0.00
2,C4-C5-C6-O7 171°; C5-C6-C8-C9 171°; C8-C9-C10-O11 -4°; C9-C10-O11-H24 169°; C9-C10-C12-O13 179°; hydrogen bond O11-H···O13 2.23 Å,0.18
3,C4-C5-C6-O7 -12°; C5-C6-C8-C9 168°; C8-C9-C10-O11 -10°; C9-C10-O11-H24 -71°; C9-C10-C12-O13 176°,0.71
4,C4-C5-C6-O7 -12°; C5-C6-C8-C9 170°; C8-C9-C10-O11 127°; C9-C10-O11-H24 -63°; C9-C10-C12-O13 -179°,3.81
5,C4-C5-C6-O7 -26°; C5-C6-C8-C9 -30°; C8-C9-C10-O11 123°; C9-C10-O11-H24 -65°; C9-C10-C12-O13 -179°,6.02